# Bonds broken and formed, computed (gas phase, 298.15 K, bond dissociation enthalpies in kcal/mol, ±0.5 kcal/mol)

C=CC=CCN(C)C + methane, C → C=C(C)C=CCN(C)C + hydrogen, [H][H]; broken C-H in C=CC=CCN(C)C 101.4, C-H in methane, C 104.7; formed C-C in C=C(C)C=CCN(C)C 92.6, H-H in hydrogen, [H][H] 104.1; ΔH 206.1 - 196.7 = 9.4 kcal/mol

CCOC(=O)c1cccc([N+](=O)[O-])c1 + hydrogen sulfide, S → CCS + O=C(O)c1cccc([N+](=O)[O-])c1; broken C-O in CCOC(=O)c1cccc([N+](=O)[O-])c1 91.5, S-H in hydrogen sulfide, S 90.9; formed C-S in CCS 74.3, O-H in O=C(O)c1cccc([N+](=O)[O-])c1 110.8; ΔH 182.4 - 185.1 = -2.7 kcal/mol

CC(=O)N1CCC(N)CC1 + hydrogen chloride, Cl → CC(=O)N1CCC(N)C(Cl)C1 + hydrogen, [H][H]; broken C-H in CC(=O)N1CCC(N)CC1 101.1, Cl-H in hydrogen chloride, Cl 103.0; formed C-Cl in CC(=O)N1CCC(N)C(Cl)C1 88.0, H-H in hydrogen, [H][H] 104.1; ΔH 204.1 - 192.1 = 12.0 kcal/mol